Enthalpies of isomers of C9H12O4S2, computed (gas phase, 298.15 K, machine-learned potential, ±0.2 kcal/mol)

isomer: enthalpy above the lowest of these (kcal/mol)
O=C(O)[C@@H]1SC[C@]2(C(=O)O)CSCC[C@@H]12: 0.0
O=C(O)[C@@H]1SC[C@@]2(C(=O)O)CSCC[C@@H]12: 1.0
O=C(O)[C@@H]1SC[C@]2(C(=O)O)CSCC[C@H]12: 3.3
O=C(O)[C@@H]1SC[C@@]2(C(=O)O)CSCC[C@H]12: 4.9